# Bonds broken and formed (calculated, isolated molecules, 298.15 K, bond dissociation enthalpies in kcal/mol, from a machine-learned potential, ±0.6 kcal/mol)

COC(=O)NC(=O)NC(C)=O + OO → COC(=O)NO + CC(=O)NC(=O)O
Broken: N-C in COC(=O)NC(=O)NC(C)=O 103.7, O-O in OO 50.1
Formed: N-O in COC(=O)NO 67.8, C-O in CC(=O)NC(=O)O 111.0
ΔH = 153.8 - 178.8 = -25.0 kcal/mol